# Conformers, computed (isolated molecules, atoms numbered as in the SMILES, hydrogens last, ±0.1 kcal/mol)

## C[C@@H]1CNCC[C@@H]1C(C)(C)C

conformer,shape,relative energy (kcal/mol)
1,C6-C7-C8-C9 73°; C1 on C2 axial; C8 on C7 equatorial,0.00
2,C6-C7-C8-C9 -169°; C1 on C2 axial; C8 on C7 equatorial,0.63
3,C6-C7-C8-C9 37°; C1 on C2 equatorial; C8 on C7 axial,5.99
4,C6-C7-C8-C9 -51°,6.25

## C[C@@H]1CNCC[C@H]1C(C)(C)C

conformer,shape,relative energy (kcal/mol)
1,C6-C7-C8-C9 -38°; C1 on C2 equatorial; C8 on C7 equatorial,0.00
2,C6-C7-C8-C9 -156°; C1 on C2 equatorial; C8 on C7 equatorial,0.51
3,C6-C7-C8-C9 -160°; C1 on C2 axial; C8 on C7 axial,2.73
4,C6-C7-C8-C9 69°,3.11